# Deprotonation enthalpy by substituent (calculated, isolated molecules, 298.15 K, ±0.019 eV)

substituent,molecule,product,deprotonation enthalpy (eV)
phenoxy,O=CCC(O)Oc1ccccc1,O=CCC([O-])Oc1ccccc1,15.002
cyano,N#CC(O)CC=O,N#CC([O-])CC=O,15.082
methylthio,CSC(O)CC=O,CSC([O-])CC=O,15.157
4-cyanophenyl,N#Cc1ccc(C(O)CC=O)cc1,N#Cc1ccc(C([O-])CC=O)cc1,15.195
trifluoromethyl,O=CCC(O)C(F)(F)F,O=CCC([O-])C(F)(F)F,15.254
2-hydroxyethyl,O=CCC(O)CCO,O=CCC([O-])CCO,15.258
cyanomethyl,N#CCC(O)CC=O,N#CCC([O-])CC=O,15.313
carbamoyl,NC(=O)C(O)CC=O,NC(=O)C([O-])CC=O,15.338
acetamido,CC(=O)NC(O)CC=O,CC(=O)NC([O-])CC=O,15.345
4-(trifluoromethyl)phenyl,O=CCC(O)c1ccc(C(F)(F)F)cc1,O=CCC([O-])c1ccc(C(F)(F)F)cc1,15.362
4-chlorophenyl,O=CCC(O)c1ccc(Cl)cc1,O=CCC([O-])c1ccc(Cl)cc1,15.411
methoxy,COC(O)CC=O,COC([O-])CC=O,15.440
difluoromethyl,O=CCC(O)C(F)F,O=CCC([O-])C(F)F,15.441
dimethylphosphino,CP(C)C(O)CC=O,CP(C)C([O-])CC=O,15.458
hydroxymethyl,O=CCC(O)CO,O=CCC([O-])CO,15.464
2-thienyl,O=CCC(O)c1cccs1,O=CCC([O-])c1cccs1,15.469
formyl,O=CCC(O)C=O,O=CCC([O-])C=O,15.477
acetyl,CC(=O)C(O)CC=O,CC(=O)C([O-])CC=O,15.484
2-oxopropyl,CC(=O)CC(O)CC=O,CC(=O)CC([O-])CC=O,15.498
4-fluorophenyl,O=CCC(O)c1ccc(F)cc1,O=CCC([O-])c1ccc(F)cc1,15.523
fluoromethyl,O=CCC(O)CF,O=CCC([O-])CF,15.596
ethynyl,C#CC(O)CC=O,C#CC([O-])CC=O,15.596
methoxycarbonyl,COC(=O)C(O)CC=O,COC(=O)C([O-])CC=O,15.598
4-methylphenyl,Cc1ccc(C(O)CC=O)cc1,Cc1ccc(C([O-])CC=O)cc1,15.617
2-furyl,O=CCC(O)c1ccco1,O=CCC([O-])c1ccco1,15.625
dimethylamino,CN(C)C(O)CC=O,CN(C)C([O-])CC=O,15.634
benzyl,O=CCC(O)Cc1ccccc1,O=CCC([O-])Cc1ccccc1,15.666
4-aminophenyl,Nc1ccc(C(O)CC=O)cc1,Nc1ccc(C([O-])CC=O)cc1,15.673
aminomethyl,NCC(O)CC=O,NCC([O-])CC=O,15.679
amino,NC(O)CC=O,NC([O-])CC=O,15.716
isopropenyl,C=C(C)C(O)CC=O,C=C(C)C([O-])CC=O,15.721
propynyl,CC#CC(O)CC=O,CC#CC([O-])CC=O,15.721
vinyl,C=CC(O)CC=O,C=CC([O-])CC=O,15.734
allyl,C=CCC(O)CC=O,C=CCC([O-])CC=O,15.736
cyclopropyl,O=CCC(O)C1CC1,O=CCC([O-])C1CC1,15.745
propargyl,C#CCC(O)CC=O,C#CCC([O-])CC=O,15.747
methoxymethyl,COCC(O)CC=O,COCC([O-])CC=O,15.754
tert-butyl,CC(C)(C)C(O)CC=O,CC(C)(C)C([O-])CC=O,15.759
isopropyl,CC(C)C(O)CC=O,CC(C)C([O-])CC=O,15.801
H,O=CCCO,O=CCC[O-],15.997